# Conformers, computed (gas phase, atoms numbered as in the SMILES, hydrogens last, ±0.4 kJ/mol)

## C=Cc1cccc(C(=O)OCN)c1

conformer,shape,relative energy (kJ/mol)
1,C1-C2-C3-C4 -176°; C6-C7-C8-O9 -179°; C7-C8-O10-C11 -180°; C8-O10-C11-N12 179°; O10-C11-N12-H22 61°,0.0
2,C1-C2-C3-C4 -1°; C6-C7-C8-O9 -180°; C7-C8-O10-C11 -180°; C8-O10-C11-N12 179°; O10-C11-N12-H22 -61°,0.1
3,C1-C2-C3-C4 -175°; C6-C7-C8-O9 1°; C7-C8-O10-C11 179°; C8-O10-C11-N12 -178°; O10-C11-N12-H22 61°,0.3
4,C1-C2-C3-C4 -2°; C6-C7-C8-O9 0°; C7-C8-O10-C11 -180°; C8-O10-C11-N12 179°; O10-C11-N12-H22 61°,0.4

## O=C(Cc1nnc[nH]1)c1cnc2c(c1)ncc1ccccc12

conformer,shape,relative energy (kJ/mol)
1,O1-C2-C3-C4 -19°; C2-C3-C4-N5 -154°; O1-C2-C9-C10 8°; hydrogen bond N8-H···O1 2.13 Å,0.0
2,O1-C2-C3-C4 -1°; C2-C3-C4-N5 -180°; O1-C2-C9-C10 0°; hydrogen bond N8-H···O1 2.05 Å,0.0
3,O1-C2-C3-C4 -12°; C2-C3-C4-N5 -161°; O1-C2-C9-C10 -175°; hydrogen bond N8-H···O1 2.09 Å,1.4
4,O1-C2-C3-C4 -78°; C2-C3-C4-N5 -126°; O1-C2-C9-C10 -15°,3.7
5,O1-C2-C3-C4 82°; C2-C3-C4-N5 126°; O1-C2-C9-C10 13°,3.8

## Fc1ccc(COCC(F)(F)F)cc1

conformer,shape,relative energy (kJ/mol)
1,C4-C5-C6-O7 -119°; C5-C6-O7-C8 57°; C6-O7-C8-C9 77°; O7-C8-C9-F10 171°,0.0
2,C4-C5-C6-O7 131°; C5-C6-O7-C8 -68°; C6-O7-C8-C9 175°; O7-C8-C9-F10 179°,0.3
3,C4-C5-C6-O7 -39°; C5-C6-O7-C8 178°; C6-O7-C8-C9 -179°; O7-C8-C9-F10 -180°,4.4
4,C4-C5-C6-O7 -35°; C5-C6-O7-C8 -98°; C6-O7-C8-C9 81°; O7-C8-C9-F10 -70°,8.5
5,C4-C5-C6-O7 116°; C5-C6-O7-C8 -126°; C6-O7-C8-C9 84°; O7-C8-C9-F10 177°,10.4

## CC[C@H](C(N)=O)[C@H](c1ncon1)c1nsnc1C(C)=O

conformer,shape,relative energy (kJ/mol)
1,C1-C2-C3-C4 -64°; C2-C3-C4-N5 143°; C3-C4-N5-H27 18°; C2-C3-C7-C8 -155°; C3-C7-C8-N9 177°; hydrogen bond N5-H···N12 2.23 Å,0.0
2,C1-C2-C3-C4 -175°; C2-C3-C4-N5 135°; C3-C4-N5-H27 25°; C2-C3-C7-C8 -166°; C3-C7-C8-N9 12°; hydrogen bond N5-H···N9 2.27 Å,0.5
3,C1-C2-C3-C4 -61°; C2-C3-C4-N5 108°; C3-C4-N5-H27 23°; C2-C3-C7-C8 -61°; C3-C7-C8-N9 -68°,6.0
4,C1-C2-C3-C4 -60°; C2-C3-C4-N5 -74°; C3-C4-N5-H27 -177°; C2-C3-C7-C8 33°; C3-C7-C8-N9 68°; hydrogen bond N5-H···N9 2.02 Å,6.4
5,C1-C2-C3-C4 -58°; C2-C3-C4-N5 -78°; C3-C4-N5-H27 -179°; C2-C3-C7-C8 -65°; C3-C7-C8-N9 -42°; hydrogen bond N5-H···O20 2.09 Å,7.5

## O=C(OCNC(=O)C1OCCCO1)c1ccccc1

conformer,shape,relative energy (kJ/mol)
1,O1-C2-O3-C4 0°; C2-O3-C4-N5 -70°; O3-C4-N5-C6 -95°; C4-N5-C6-O7 -5°; N5-C6-C8-O9 -102°; C6 on C8 equatorial,0.0
2,O1-C2-O3-C4 -1°; C2-O3-C4-N5 -68°; O3-C4-N5-C6 -81°; C4-N5-C6-O7 -10°; N5-C6-C8-O9 -38°; C6 on C8 axial,2.1
3,O1-C2-O3-C4 -1°; C2-O3-C4-N5 176°; O3-C4-N5-C6 88°; C4-N5-C6-O7 5°; N5-C6-C8-O9 -96°; C6 on C8 equatorial,10.0
4,O1-C2-O3-C4 -1°; C2-O3-C4-N5 -69°; O3-C4-N5-C6 -90°; C4-N5-C6-O7 -7°; N5-C6-C8-O9 13°,18.2

## OCCCOC(=S)CO

conformer,shape,relative energy (kJ/mol)
1,H10-O1-C2-C3 -179°; O1-C2-C3-C4 64°; C2-C3-C4-O5 -180°; C3-C4-O5-C6 -177°; C4-O5-C6-S7 1°,0.0
2,H10-O1-C2-C3 -180°; O1-C2-C3-C4 60°; C2-C3-C4-O5 179°; C3-C4-O5-C6 -85°; C4-O5-C6-S7 -1°,0.1
3,H10-O1-C2-C3 177°; O1-C2-C3-C4 177°; C2-C3-C4-O5 66°; C3-C4-O5-C6 -179°; C4-O5-C6-S7 1°,1.3
4,H10-O1-C2-C3 -71°; O1-C2-C3-C4 -63°; C2-C3-C4-O5 177°; C3-C4-O5-C6 177°; C4-O5-C6-S7 0°,2.1
5,H10-O1-C2-C3 178°; O1-C2-C3-C4 -60°; C2-C3-C4-O5 -58°; C3-C4-O5-C6 -84°; C4-O5-C6-S7 -3°,8.0